# Calculated conformers (gas phase, atoms numbered as in the SMILES, hydrogens last, machine-learned potential, ±0.1 kcal/mol)

## CN(/C=C\C(F)(F)F)CCC(=O)O

| conformer | shape | relative energy (kcal/mol) |
| --- | --- | --- |
| 1 | C1-N2-C3-C4 -1°; C3-C4-C5-F6 74°; C1-N2-C9-C10 72°; N2-C9-C10-C11 71°; C9-C10-C11-O12 27° | 0.00 |
| 2 | C1-N2-C3-C4 -1°; C3-C4-C5-F6 74°; C1-N2-C9-C10 74°; N2-C9-C10-C11 180°; C9-C10-C11-O12 2° | 0.68 |
| 3 | C1-N2-C3-C4 7°; C3-C4-C5-F6 163°; C1-N2-C9-C10 -93°; N2-C9-C10-C11 73°; C9-C10-C11-O12 19° | 0.71 |
| 4 | C1-N2-C3-C4 164°; C3-C4-C5-F6 -178°; C1-N2-C9-C10 107°; N2-C9-C10-C11 -75°; C9-C10-C11-O12 -11° | 0.78 |

## CN(/C=C/C(F)(F)F)CCCO

| conformer | shape | relative energy (kcal/mol) |
| --- | --- | --- |
| 1 | C1-N2-C3-C4 -10°; C3-C4-C5-F6 -125°; C1-N2-C9-C10 72°; N2-C9-C10-C11 59°; C9-C10-C11-O12 -72° | 0.00 |
| 2 | C1-N2-C3-C4 -7°; C3-C4-C5-F6 -5°; C1-N2-C9-C10 -72°; N2-C9-C10-C11 179°; C9-C10-C11-O12 -63° | 0.14 |
| 3 | C1-N2-C3-C4 174°; C3-C4-C5-F6 122°; C1-N2-C9-C10 91°; N2-C9-C10-C11 67°; C9-C10-C11-O12 66° | 0.19 |
| 4 | C1-N2-C3-C4 1°; C3-C4-C5-F6 4°; C1-N2-C9-C10 90°; N2-C9-C10-C11 -60°; C9-C10-C11-O12 -56° | 0.30 |
| 5 | C1-N2-C3-C4 6°; C3-C4-C5-F6 5°; C1-N2-C9-C10 69°; N2-C9-C10-C11 -180°; C9-C10-C11-O12 -62° | 0.31 |